Enthalpies of isomers of C8H12O6S (computed, isolated molecules, 298.15 K, from a machine-learned potential, ±0.7 kcal/mol):

isomer,relative enthalpy (kcal/mol)
CC(=O)CCC(=O)OC(=O)CS(C)(=O)=O,0.0
C=C[C@@H](OC(C)=O)OC(=O)CS(C)(=O)=O,9.7